**Computed bond strengths (gas phase, 298.15 K, from a machine-learned potential, ±0.5 kcal/mol)**

NCc1cccc(F)c1

| bond | radicals formed | bond dissociation enthalpy (kcal/mol) |
| --- | --- | --- |
| C-N | [NH2] (amino radical) + [CH2]c1cccc(F)c1 | 73.4 |
| C-C | [CH2]N + Fc1c[c]ccc1 | 95.6 |
| C-F | NCc1c[c]ccc1 + [F] (fluorine atom) | 126.7 |
| N-H | [NH]Cc1cccc(F)c1 + [H] (hydrogen atom) | 100.1 |
| C-H | N[CH]c1cccc(F)c1 + [H] (hydrogen atom) | 79.9 |
| C-H | NCc1[c]ccc(F)c1 + [H] (hydrogen atom) | 113.5 |
| C-H | NCc1c[c]cc(F)c1 + [H] (hydrogen atom) | 112.9 |
| C-H | NCc1cc[c]c(F)c1 + [H] (hydrogen atom) | 115.3 |
| C-H | NCc1[c]c(F)ccc1 + [H] (hydrogen atom) | 115.3 |

NCc1cccc(N)c1

| bond | radicals formed | bond dissociation enthalpy (kcal/mol) |
| --- | --- | --- |
| C-N | [NH2] (amino radical) + [CH2]c1cccc(N)c1 | 73.3 |
| C-C | [CH2]N + Nc1c[c]ccc1 | 95.0 |
| C-N | NCc1c[c]ccc1 + [NH2] (amino radical) | 104.1 |
| N-H | [NH]Cc1cccc(N)c1 + [H] (hydrogen atom) | 99.8 |
| C-H | N[CH]c1cccc(N)c1 + [H] (hydrogen atom) | 80.4 |
| C-H | NCc1[c]ccc(N)c1 + [H] (hydrogen atom) | 113.5 |
| C-H | NCc1c[c]cc(N)c1 + [H] (hydrogen atom) | 112.3 |
| C-H | NCc1cc[c]c(N)c1 + [H] (hydrogen atom) | 113.3 |
| N-H | [NH]c1cccc(CN)c1 + [H] (hydrogen atom) | 90.6 |
| C-H | NCc1[c]c(N)ccc1 + [H] (hydrogen atom) | 113.1 |

NCc1cccc(O)c1

| bond | radicals formed | bond dissociation enthalpy (kcal/mol) |
| --- | --- | --- |
| C-N | [NH2] (amino radical) + [CH2]c1cccc(O)c1 | 73.5 |
| C-C | [CH2]N + Oc1c[c]ccc1 | 95.5 |
| C-O | NCc1c[c]ccc1 + [OH] (hydroxyl radical) | 111.8 |
| N-H | [NH]Cc1cccc(O)c1 + [H] (hydrogen atom) | 99.9 |
| C-H | N[CH]c1cccc(O)c1 + [H] (hydrogen atom) | 80.6 |
| C-H | NCc1[c]ccc(O)c1 + [H] (hydrogen atom) | 113.6 |
| C-H | NCc1c[c]cc(O)c1 + [H] (hydrogen atom) | 112.6 |
| C-H | NCc1cc[c]c(O)c1 + [H] (hydrogen atom) | 113.9 |
| O-H | NCc1cccc([O])c1 + [H] (hydrogen atom) | 87.3 |
| C-H | NCc1[c]c(O)ccc1 + [H] (hydrogen atom) | 113.6 |

NCc1cccc([N+](=O)[O-])c1

| bond | radicals formed | bond dissociation enthalpy (kcal/mol) |
| --- | --- | --- |
| C-N | [NH2] (amino radical) + [CH2]c1cccc([N+](=O)[O-])c1 | 73.6 |
| C-C | [CH2]N + O=[N+]([O-])c1c[c]ccc1 | 96.2 |
| N-H | [NH]Cc1cccc([N+](=O)[O-])c1 + [H] (hydrogen atom) | 100.3 |
| C-H | N[CH]c1cccc([N+](=O)[O-])c1 + [H] (hydrogen atom) | 79.4 |
| C-H | NCc1[c]ccc([N+](=O)[O-])c1 + [H] (hydrogen atom) | 113.1 |
| C-H | NCc1c[c]cc([N+](=O)[O-])c1 + [H] (hydrogen atom) | 113.3 |
| C-H | NCc1cc[c]c([N+](=O)[O-])c1 + [H] (hydrogen atom) | 115.7 |
| C-H | NCc1[c]c([N+](=O)[O-])ccc1 + [H] (hydrogen atom) | 115.6 |
| C-N | NCc1c[c]ccc1 + O=[N+][O-] | 73.8 |

Nc1ccc(-c2cccc(-c3cccs3)c2)cc1

| bond | radicals formed | bond dissociation enthalpy (kcal/mol) |
| --- | --- | --- |
| C-N | [NH2] (amino radical) + [c]1ccc(-c2cccc(-c3cccs3)c2)cc1 | 104.4 |
| C-C | Nc1cc[c]cc1 + [c]1cccc(-c2cccs2)c1 | 119.3 |
| C-C | Nc1ccc(-c2c[c]ccc2)cc1 + [c]1cccs1 | 123.6 |
| N-H | [NH]c1ccc(-c2cccc(-c3cccs3)c2)cc1 + [H] (hydrogen atom) | 89.9 |
| C-H | Nc1[c]cc(-c2cccc(-c3cccs3)c2)cc1 + [H] (hydrogen atom) | 113.1 |
| C-H | Nc1c[c]c(-c2cccc(-c3cccs3)c2)cc1 + [H] (hydrogen atom) | 112.3 |
| C-H | Nc1ccc(-c2[c]ccc(-c3cccs3)c2)cc1 + [H] (hydrogen atom) | 112.8 |
| C-H | Nc1ccc(-c2c[c]cc(-c3cccs3)c2)cc1 + [H] (hydrogen atom) | 112.5 |
| C-H | Nc1ccc(-c2cc[c]c(-c3cccs3)c2)cc1 + [H] (hydrogen atom) | 113.0 |
| C-H | Nc1ccc(-c2cccc(-c3[c]ccs3)c2)cc1 + [H] (hydrogen atom) | 115.1 |
| C-H | Nc1ccc(-c2cccc(-c3c[c]cs3)c2)cc1 + [H] (hydrogen atom) | 115.3 |
| C-H | Nc1ccc(-c2cccc(-c3cc[c]s3)c2)cc1 + [H] (hydrogen atom) | 117.5 |
| C-H | Nc1ccc(-c2[c]c(-c3cccs3)ccc2)cc1 + [H] (hydrogen atom) | 112.3 |

Nc1cccc(C(F)(F)F)c1

| bond | radicals formed | bond dissociation enthalpy (kcal/mol) |
| --- | --- | --- |
| C-N | [NH2] (amino radical) + FC(F)(F)c1c[c]ccc1 | 105.1 |
| C-C | Nc1c[c]ccc1 + F[C](F)F | 110.7 |
| C-F | Nc1cccc([C](F)F)c1 + [F] (fluorine atom) | 119.6 |
| N-H | [NH]c1cccc(C(F)(F)F)c1 + [H] (hydrogen atom) | 92.4 |
| C-H | Nc1[c]ccc(C(F)(F)F)c1 + [H] (hydrogen atom) | 113.6 |
| C-H | Nc1c[c]cc(C(F)(F)F)c1 + [H] (hydrogen atom) | 113.1 |
| C-H | Nc1cc[c]c(C(F)(F)F)c1 + [H] (hydrogen atom) | 115.2 |
| C-H | Nc1[c]c(C(F)(F)F)ccc1 + [H] (hydrogen atom) | 114.7 |

Nc1cccc(F)c1

| bond | radicals formed | bond dissociation enthalpy (kcal/mol) |
| --- | --- | --- |
| C-N | [NH2] (amino radical) + Fc1c[c]ccc1 | 104.6 |
| C-F | Nc1c[c]ccc1 + [F] (fluorine atom) | 126.7 |
| N-H | [NH]c1cccc(F)c1 + [H] (hydrogen atom) | 91.8 |
| C-H | Nc1[c]ccc(F)c1 + [H] (hydrogen atom) | 114.2 |
| C-H | Nc1c[c]cc(F)c1 + [H] (hydrogen atom) | 112.8 |
| C-H | Nc1cc[c]c(F)c1 + [H] (hydrogen atom) | 116.2 |
| C-H | Nc1[c]c(F)ccc1 + [H] (hydrogen atom) | 115.9 |

Nc1cccc(O)c1

| bond | radicals formed | bond dissociation enthalpy (kcal/mol) |
| --- | --- | --- |
| C-N | [NH2] (amino radical) + Oc1c[c]ccc1 | 104.4 |
| C-O | Nc1c[c]ccc1 + [OH] (hydroxyl radical) | 111.6 |
| N-H | [NH]c1cccc(O)c1 + [H] (hydrogen atom) | 90.9 |
| C-H | Nc1[c]ccc(O)c1 + [H] (hydrogen atom) | 114.3 |
| C-H | Nc1c[c]cc(O)c1 + [H] (hydrogen atom) | 112.5 |
| C-H | Nc1cc[c]c(O)c1 + [H] (hydrogen atom) | 114.3 |
| O-H | Nc1cccc([O])c1 + [H] (hydrogen atom) | 87.1 |
| C-H | Nc1[c]c(O)ccc1 + [H] (hydrogen atom) | 114.4 |